Heats of reaction, computed (gas phase, 298.15 K, machine-learned potential, ±3 kJ/mol)

reaction: heat of reaction (kJ/mol)
COC(=O)CC=COP(=O)(OC)OC + O ⇌ COC(=O)CCC(O)OP(=O)(OC)OC: -89.2
COC(=O)CC=COP(=O)(OC)OC + O ⇌ CO + COC(=O)CC=COP(=O)(O)OC: 18.8
OCC1CN(Cc2ccccc2)CCO1 + C ⇌ CC1CN(Cc2ccccc2)CCO1 + CO: 25.8
OCC1CN(Cc2ccccc2)CCO1 + ClCl ⇌ OCC1CN(Cc2ccc(Cl)cc2)CCO1 + Cl: -123.1
C=C(C)C1CCC(c2ccco2)C1=O + O ⇌ CC(C)(O)C1CCC(c2ccco2)C1=O: -64.9
C=C(C)C1CCC(c2ccco2)C1=O + CN ⇌ C=C(C)C1CCC(c2ccco2)C1=NC + O: -8.2
COCC(=O)CC1CC1 + [H][H] ⇌ CCCCC(=O)COC: -154.4
COCC(=O)CC1CC1 + C ⇌ CC(=O)CC1CC1 + COC: 12.8